Bonds broken and formed, calculated (gas phase, 298.15 K, bond dissociation enthalpies in kJ/mol, ±2 kJ/mol):

CC(=O)CCC(C)F + hydrogen peroxide, OO -> water, O + CC(=O)CCC(F)CO
Broken: H-C in CC(=O)CCC(C)F 432, O-O in hydrogen peroxide, OO 210
Formed: H-O in water, O 496, C-O in CC(=O)CCC(F)CO 405
ΔH = 642 - 901 = -259 kJ/mol

CN(C)C(=O)CCN + methane, C -> CCN(C)C(=O)CCN + hydrogen, [H][H]
Broken: C-H in CN(C)C(=O)CCN 385, C-H in methane, C 438
Formed: C-C in CCN(C)C(=O)CCN 342, H-H in hydrogen, [H][H] 435
ΔH = 823 - 777 = 46 kJ/mol